Geometry and vibrations, computed (isolated molecules, Å, at the energy minimum)

CC(=O)Oc1ccc2cc(OC(C)=O)oc2c1, C12H10O5

27
CC(=O)Oc1ccc2cc(OC(C)=O)oc2c1
C -5.1816 -1.1184 -1.9126
C -3.9966 -0.7951 -1.0551
O -3.8438 -1.1124 0.0898
O -3.0877 -0.0770 -1.7746
C -1.9059 0.3011 -1.1411
C -1.6339 1.6678 -1.0838
C -0.4439 2.1287 -0.5381
C 0.4677 1.1944 -0.0470
C 1.7692 1.2586 0.5752
C 2.0961 -0.0328 0.8063
O 3.1442 -0.6940 1.3462
C 4.2293 0.0041 1.8093
C 5.2397 -0.9548 2.3527
O 4.3179 1.1954 1.7701
O 1.1514 -0.9220 0.4021
C 0.1448 -0.1617 -0.1265
C -1.0255 -0.6578 -0.6662
H -5.9266 -1.6316 -1.3160
H -4.8647 -1.7509 -2.7396
H -5.5941 -0.2054 -2.3350
H -2.3680 2.3551 -1.4776
H -0.2349 3.1876 -0.4972
H 2.3632 2.1184 0.8110
H 5.5170 -1.6710 1.5827
H 4.8043 -1.5108 3.1804
H 6.1099 -0.4031 2.6878
H -1.2476 -1.7122 -0.7034

Harmonic vibrations (cm^-1): 21, 31, 50, 55, 78, 84, 90, 131, 164, 223, 252, 287, 318, 349, 386, 399, 442, 497, 508, 570, 588, 596, 614, 642, 659, 683, 745, 753, 786, 806, 834, 853, 866, 921, 933, 957, 968, 1000, 1030, 1045, 1070, 1071, 1128, 1159, 1167, 1222, 1241, 1255, 1290, 1313, 1348, 1382, 1409, 1412, 1472, 1480, 1480, 1487, 1487, 1522, 1637, 1645, 1672, 1822, 1835, 3067, 3069, 3142, 3144, 3184, 3187, 3199, 3214, 3234, 3315
Zero-point energy: 526 kJ/mol
Entropy at 298.15 K (vibrations below 60 cm^-1 counted as 60): 533.2 J/(mol K)
Rotational constants (GHz): 1.632, 0.189, 0.174

CC(=O)N[C@@H]1NC(=O)[C@@H]1[S@@](C)=O, C6H10N2O3S

22
CC(=O)N[C@@H]1NC(=O)[C@@H]1[S@@](C)=O
C -0.7265 -0.7334 3.4227
C -0.0610 0.2272 2.4758
O 0.2657 1.3587 2.7982
N 0.1331 -0.2174 1.2049
C 0.8310 0.6364 0.2873
N 0.1779 1.9057 -0.0107
C 0.1210 1.7218 -1.3583
O -0.2402 2.3900 -2.2890
C 0.6788 0.2879 -1.2120
S -0.6005 -0.9437 -1.5333
C -0.3443 -0.9667 -3.3037
O -0.0885 -2.2216 -0.9675
H -1.7125 -0.3453 3.6697
H -0.1449 -0.7760 4.3396
H -0.8306 -1.7315 3.0046
H -0.0161 -1.1826 0.9475
H 1.8661 0.7760 0.5971
H 0.0141 2.6968 0.5904
H 1.5878 0.0356 -1.7524
H 0.6665 -1.3143 -3.5077
H -1.0751 -1.6498 -3.7278
H -0.5020 0.0461 -3.6754

Harmonic vibrations (cm^-1): 33, 53, 76, 83, 110, 124, 136, 203, 238, 246, 294, 346, 366, 399, 511, 515, 542, 543, 630, 645, 692, 710, 792, 804, 917, 950, 963, 994, 1008, 1019, 1040, 1064, 1091, 1142, 1164, 1204, 1233, 1270, 1308, 1337, 1382, 1396, 1413, 1459, 1473, 1482, 1494, 1550, 1739, 1856, 3038, 3061, 3078, 3124, 3145, 3146, 3156, 3162, 3556, 3628
Zero-point energy: 443 kJ/mol
Entropy at 298.15 K (vibrations below 60 cm^-1 counted as 60): 479.2 J/(mol K)
Rotational constants (GHz): 1.278, 0.610, 0.441

CC(=O)N[C@@H]1NC(=O)[C@@H]1[S@](C)=O, C6H10N2O3S

22
CC(=O)N[C@@H]1NC(=O)[C@@H]1[S@](C)=O
C 2.2682 2.5756 -1.0553
C 1.9370 1.1262 -1.2968
O 2.6108 0.4031 -2.0060
N 0.8009 0.6913 -0.6681
C 0.3102 -0.6305 -0.8570
N -0.9875 -0.7395 -1.5320
C -1.6347 -1.3849 -0.5231
O -2.7400 -1.8374 -0.3970
C -0.3699 -1.3298 0.3608
S -0.4871 -0.3013 1.8384
C -1.7589 -1.2741 2.6439
O -1.1243 0.9723 1.4036
H 3.3422 2.7073 -1.1336
H 1.9163 2.9198 -0.0851
H 1.7899 3.1759 -1.8284
H 0.2355 1.3252 -0.1203
H 1.0993 -1.2095 -1.3279
H -1.2676 -0.5398 -2.4783
H 0.0419 -2.2992 0.6362
H -2.0192 -0.7328 3.5497
H -1.3487 -2.2505 2.8976
H -2.6142 -1.3673 1.9790

Harmonic vibrations (cm^-1): 25, 50, 71, 88, 92, 143, 153, 211, 220, 239, 326, 352, 375, 386, 480, 499, 529, 580, 615, 657, 691, 712, 774, 792, 904, 958, 966, 983, 1000, 1005, 1023, 1062, 1090, 1151, 1176, 1206, 1226, 1279, 1290, 1343, 1382, 1395, 1413, 1457, 1471, 1479, 1496, 1559, 1758, 1857, 3047, 3057, 3111, 3133, 3136, 3153, 3168, 3169, 3549, 3621
Zero-point energy: 443 kJ/mol
Entropy at 298.15 K (vibrations below 60 cm^-1 counted as 60): 478.8 J/(mol K)
Rotational constants (GHz): 1.397, 0.558, 0.452

CC(=O)N[C@@H]1NC(=O)[C@H]1[S@@](C)=O, C6H10N2O3S

22
CC(=O)N[C@@H]1NC(=O)[C@H]1[S@@](C)=O
C -1.5855 -2.2359 2.8157
C -0.8880 -0.9890 2.3414
O -0.5738 -0.0812 3.0854
N -0.5742 -0.9522 1.0063
C 0.0543 0.2192 0.4794
N -0.8141 1.3760 0.2412
C -0.5219 1.4894 -1.0877
O -0.8064 2.2858 -1.9385
C 0.3384 0.2035 -1.0373
S 2.0937 0.4429 -1.4055
C 1.8580 0.9092 -3.1229
O 2.5014 1.6560 -0.6639
H -2.0764 -2.7769 2.0095
H -0.8435 -2.8900 3.2707
H -2.3112 -1.9649 3.5759
H -1.0658 -1.5648 0.3800
H 0.9146 0.4742 1.0932
H -1.1417 2.0694 0.8950
H -0.0419 -0.6525 -1.5932
H 2.8453 1.1510 -3.5074
H 1.1947 1.7698 -3.1705
H 1.4440 0.0610 -3.6669

Harmonic vibrations (cm^-1): 24, 51, 56, 67, 102, 133, 152, 191, 216, 227, 324, 356, 366, 388, 413, 467, 526, 548, 611, 626, 678, 702, 756, 819, 908, 952, 964, 984, 992, 1009, 1059, 1074, 1115, 1123, 1157, 1180, 1247, 1268, 1280, 1339, 1382, 1400, 1413, 1457, 1472, 1477, 1496, 1527, 1762, 1859, 3044, 3058, 3104, 3123, 3136, 3149, 3164, 3167, 3615, 3640
Zero-point energy: 442 kJ/mol
Entropy at 298.15 K (vibrations below 60 cm^-1 counted as 60): 486.0 J/(mol K)
Rotational constants (GHz): 1.602, 0.454, 0.414

CC(=O)N[C@@H]1NC(=O)[C@H]1[S@](C)=O, C6H10N2O3S

22
CC(=O)N[C@@H]1NC(=O)[C@H]1[S@](C)=O
C 1.3293 -1.6575 3.2147
C 0.3388 -0.7751 2.5057
O -0.5955 -0.2323 3.0694
N 0.5354 -0.5991 1.1666
C -0.2601 0.3849 0.4867
N -1.6829 0.0830 0.4250
C -1.7624 0.0418 -0.9331
O -2.6595 -0.0935 -1.7198
C -0.2380 0.2802 -1.0522
S 0.2793 1.7873 -1.8844
C -0.1985 1.2277 -3.5180
O 1.7593 1.7929 -1.8167
H 2.0843 -1.0242 3.6788
H 0.8137 -2.2022 3.9992
H 1.8231 -2.3541 2.5410
H 1.3804 -0.9238 0.7315
H -0.0667 1.3830 0.8809
H -2.3663 0.0518 1.1639
H 0.3367 -0.5536 -1.4544
H 0.4075 0.3603 -3.7743
H -1.2595 0.9789 -3.5032
H 0.0015 2.0435 -4.2073

Harmonic vibrations (cm^-1): 36, 50, 60, 69, 104, 114, 135, 207, 224, 233, 297, 327, 350, 371, 388, 488, 523, 541, 606, 628, 696, 717, 752, 869, 918, 954, 964, 988, 1008, 1020, 1062, 1072, 1109, 1125, 1154, 1182, 1251, 1260, 1299, 1339, 1383, 1400, 1413, 1459, 1472, 1476, 1494, 1534, 1748, 1857, 3038, 3058, 3072, 3096, 3135, 3145, 3160, 3166, 3628, 3648
Zero-point energy: 442 kJ/mol
Entropy at 298.15 K (vibrations below 60 cm^-1 counted as 60): 488.9 J/(mol K)
Rotational constants (GHz): 1.432, 0.483, 0.392

N#C[C@@H](CCc1ccccc1)c1ccc(N)cc1, C16H16N2

34
N#C[C@@H](CCc1ccccc1)c1ccc(N)cc1
N 3.0042 1.3255 1.0210
C 1.9590 0.8952 0.7744
C 0.6552 0.2995 0.4590
C 0.7869 -1.2322 0.3869
C 1.8049 -1.7114 -0.6503
C 1.4571 -1.2550 -2.0414
C 2.1140 -0.1731 -2.6264
C 1.7493 0.2818 -3.8903
C 0.7208 -0.3420 -4.5864
C 0.0603 -1.4244 -4.0132
C 0.4266 -1.8745 -2.7507
C -0.4057 0.7182 1.4505
C -0.1441 0.7924 2.8165
C -1.1501 1.1059 3.7185
C -2.4507 1.3536 3.2739
N -3.4487 1.7318 4.1724
C -2.7139 1.2862 1.9051
C -1.7013 0.9716 1.0096
H 0.3773 0.6671 -0.5314
H -0.2031 -1.6250 0.1483
H 1.0560 -1.6056 1.3765
H 1.8432 -2.8013 -0.6174
H 2.7969 -1.3463 -0.3805
H 2.9155 0.3161 -2.0868
H 2.2691 1.1216 -4.3293
H 0.4375 0.0089 -5.5684
H -0.7355 -1.9204 -4.5511
H -0.0883 -2.7202 -2.3115
H 0.8596 0.6165 3.1825
H -0.9254 1.1707 4.7751
H -4.3853 1.5410 3.8586
H -3.3040 1.4095 5.1144
H -3.7121 1.4919 1.5410
H -1.9251 0.9266 -0.0491

Harmonic vibrations (cm^-1): 22, 24, 34, 46, 70, 116, 123, 186, 189, 233, 281, 302, 353, 358, 375, 400, 412, 414, 447, 499, 530, 560, 580, 597, 623, 628, 649, 713, 737, 748, 768, 792, 829, 834, 843, 863, 889, 922, 936, 952, 972, 978, 991, 1007, 1019, 1034, 1047, 1050, 1090, 1093, 1108, 1146, 1171, 1180, 1200, 1202, 1216, 1231, 1237, 1294, 1310, 1329, 1333, 1353, 1358, 1370, 1376, 1382, 1474, 1486, 1488, 1498, 1534, 1560, 1632, 1635, 1654, 1658, 1677, 2287, 3041, 3047, 3057, 3090, 3100, 3165, 3166, 3171, 3171, 3183, 3186, 3187, 3195, 3207, 3570, 3673
Zero-point energy: 740 kJ/mol
Entropy at 298.15 K (vibrations below 60 cm^-1 counted as 60): 536.5 J/(mol K)
Rotational constants (GHz): 0.837, 0.207, 0.185